Acidities, computed (gas phase, 298.15 K, ±0.5 kcal/mol):

O=C(O)CC=CCc1ccccc1:

ion formed	atom	deprotonation enthalpy (kcal/mol)
O=C([O-])CC=CCc1ccccc1	O	339.8
O=C(O)[CH-]C=CCc1ccccc1	C	350.5

O=C(O)CC=CF:

ion formed	atom	deprotonation enthalpy (kcal/mol)
O=C([O-])CC=CF	O	340.8
O=C(O)[CH-]C=CF	C	351.5

O=C(O)CC=C[N+](=O)[O-]:

ion formed	atom	deprotonation enthalpy (kcal/mol)
O=C(O)[CH-]C=C[N+](=O)[O-]	C	325.8
O=C([O-])CC=C[N+](=O)[O-]	O	330.3

O=C(O)CC=Cc1ccncc1:

ion formed	atom	deprotonation enthalpy (kcal/mol)
O=C([O-])CC=Cc1ccncc1	O	336.2
O=C(O)[CH-]C=Cc1ccncc1	C	336.6

O=CC=CB(O)O:

ion formed	atom	deprotonation enthalpy (kcal/mol)
O=CC=CB([O-])O	O	347.3